Electron affinities of radicals, calculated (gas phase, 298.15 K, from a machine-learned potential, ±0.02 eV)

radical: anion, electron affinity (eV)
[O]C1CCC(c2ccccc2)CC1: [O-]C1CCC(c2ccccc2)CC1, 2.109
[O]C1CCC(F)CC1: [O-]C1CCC(F)CC1, 2.177